Calculated positions (Å), relaxed molecules. Atoms in the order of the SMILES, hydrogens last

CC(=O)NC/N=C/c1cccs1

22
CC(=O)NC/N=C/c1cccs1
C -2.235 -0.617 -3.058
C -0.972 -0.909 -2.291
O 0.065 -0.301 -2.492
N -1.054 -1.914 -1.370
C 0.041 -2.139 -0.459
N 0.006 -1.174 0.629
C 0.908 -0.273 0.592
C 0.979 0.778 1.588
C 1.894 1.801 1.638
C 1.686 2.667 2.740
C 0.617 2.279 3.499
S -0.140 0.872 2.889
H -2.015 -0.682 -4.121
H -3.049 -1.297 -2.815
H -2.541 0.405 -2.843
H -1.965 -2.243 -1.107
H -0.064 -3.138 -0.039
H 0.967 -2.079 -1.034
H 1.663 -0.239 -0.197
H 2.678 1.919 0.905
H 2.293 3.531 2.959
H 0.235 2.752 4.389

N#Cc1ccc(CC(=O)OCCN)cc1

27
N#Cc1ccc(CC(=O)OCCN)cc1
N 0.494 -4.618 -2.670
C 0.583 -3.508 -2.349
C 0.693 -2.136 -1.947
C 1.837 -1.694 -1.283
C 1.936 -0.367 -0.892
C 0.902 0.531 -1.158
C 0.992 1.953 -0.662
C 0.520 1.990 0.774
O 1.242 2.066 1.734
O -0.815 1.865 0.827
C -1.381 1.664 2.139
C -1.265 0.212 2.534
N -1.985 -0.619 1.574
C -0.238 0.080 -1.822
C -0.348 -1.245 -2.220
H 2.638 -2.390 -1.077
H 2.818 -0.024 -0.368
H 0.360 2.602 -1.265
H 2.017 2.311 -0.686
H -2.423 1.948 2.031
H -0.874 2.311 2.851
H -0.206 -0.043 2.641
H -1.731 0.097 3.513
H -1.960 -1.588 1.862
H -1.528 -0.575 0.671
H -1.047 0.769 -2.022
H -1.230 -1.594 -2.736

C[Si](C)(C)/C=C(/O)CC(F)F

25
C[Si](C)(C)/C=C(/O)CC(F)F
C 1.797 1.069 -0.028
Si -0.014 1.243 -0.449
C -0.198 2.384 -1.917
C -0.934 1.969 1.009
C -0.761 -0.385 -0.965
C -0.830 -1.517 -0.255
O -1.386 -2.683 -0.713
C -0.327 -1.726 1.137
C 0.745 -2.786 1.199
F 1.121 -2.969 2.493
F 1.849 -2.373 0.522
H 2.345 0.622 -0.859
H 1.966 0.440 0.846
H 2.232 2.048 0.176
H 0.326 1.987 -2.787
H -1.247 2.513 -2.186
H 0.215 3.369 -1.700
H -1.988 2.111 0.768
H -0.516 2.941 1.278
H -0.879 1.332 1.893
H -1.193 -0.429 -1.965
H -1.690 -2.542 -1.613
H -1.151 -2.059 1.772
H 0.082 -0.809 1.551
H 0.440 -3.746 0.792

C[C@H]1CC[C@H](C(F)(F)F)CC1

24
C[C@H]1CC[C@H](C(F)(F)F)CC1
C -2.442 1.221 1.064
C -1.220 0.358 0.794
C -1.313 -0.325 -0.568
C -0.089 -1.184 -0.863
C 1.186 -0.348 -0.772
C 2.406 -1.182 -1.070
F 2.340 -1.747 -2.284
F 2.569 -2.178 -0.186
F 3.529 -0.450 -1.043
C 1.302 0.328 0.593
C 0.066 1.175 0.876
H -2.521 2.014 0.318
H -2.383 1.691 2.045
H -3.358 0.632 1.025
H -1.169 -0.426 1.558
H -2.215 -0.937 -0.617
H -1.413 0.446 -1.340
H -0.030 -1.997 -0.136
H -0.170 -1.637 -1.850
H 1.166 0.422 -1.550
H 2.202 0.941 0.633
H 1.400 -0.443 1.361
H 0.152 1.636 1.861
H 0.010 1.992 0.149

CS/C=C\N(C)CC(F)F

21
CS/C=C\N(C)CC(F)F
C 1.130 -2.947 1.247
S -0.369 -1.956 1.095
C -0.272 -1.564 -0.612
C -0.502 -0.394 -1.243
N -0.868 0.854 -0.792
C -0.742 1.950 -1.739
C -0.818 1.201 0.606
C 0.587 1.349 1.145
F 1.217 2.388 0.523
F 0.525 1.655 2.466
H 1.106 -3.773 0.539
H 1.148 -3.344 2.258
H 2.017 -2.341 1.077
H -0.076 -2.411 -1.256
H -0.445 -0.434 -2.324
H 0.282 2.317 -1.834
H -1.373 2.775 -1.412
H -1.092 1.620 -2.715
H -1.327 2.154 0.749
H -1.323 0.445 1.202
H 1.200 0.459 1.021

CC(C)[C@@H]1C[C@@H]1Cl

18
CC(C)[C@@H]1C[C@@H]1Cl
C -1.234 -1.326 -0.597
C -0.678 -0.002 -0.085
C -1.151 1.165 -0.944
C 0.828 -0.051 -0.052
C 1.543 -0.696 1.109
C 1.629 0.783 0.901
Cl 0.829 1.861 2.032
H -0.914 -2.157 0.030
H -0.889 -1.519 -1.615
H -2.324 -1.309 -0.613
H -1.033 0.152 0.936
H -2.239 1.208 -0.978
H -0.780 2.111 -0.553
H -0.789 1.053 -1.968
H 1.289 -0.172 -1.027
H 0.920 -1.027 1.928
H 2.432 -1.282 0.935
H 2.560 1.208 0.561

Nc1ccc(C[C@@H](S)Cl)cc1

21
Nc1ccc(C[C@@H](S)Cl)cc1
N -1.643 -3.096 0.928
C -1.134 -1.848 0.565
C -1.078 -1.465 -0.777
C -0.624 -0.204 -1.133
C -0.213 0.716 -0.168
C 0.297 2.077 -0.550
C 1.791 2.149 -0.877
S 2.882 1.641 0.455
Cl 2.136 1.265 -2.406
C -0.288 0.332 1.171
C -0.739 -0.929 1.538
H -1.316 -3.433 1.818
H -1.554 -3.801 0.215
H -1.399 -2.159 -1.543
H -0.588 0.070 -2.178
H -0.243 2.449 -1.422
H 0.127 2.775 0.271
H 2.064 3.182 -1.083
H 2.309 0.446 0.648
H 0.009 1.032 1.941
H -0.795 -1.200 2.585

C=CN(C)CN(C)C

22
C=CN(C)CN(C)C
C -1.903 0.231 2.334
C -1.523 0.539 1.084
N -0.267 0.933 0.678
C 0.800 0.907 1.650
C 0.107 0.794 -0.700
N 0.830 -0.437 -0.985
C -0.015 -1.603 -0.799
C 1.357 -0.399 -2.336
H -1.218 0.225 3.168
H -2.936 -0.005 2.524
H -2.249 0.516 0.280
H 1.003 -0.105 2.015
H 1.706 1.291 1.188
H 0.537 1.536 2.500
H 0.768 1.619 -0.976
H -0.810 0.876 -1.303
H 0.568 -2.503 -0.989
H -0.385 -1.639 0.223
H -0.881 -1.601 -1.481
H 1.938 -1.299 -2.525
H 2.012 0.464 -2.453
H 0.563 -0.338 -3.097